Computed bond dissociation enthalpies of FC1CC1(S)SCBr (gas phase, 298.15 K, machine-learned potential, ±0.02 eV)

bond: radicals formed; bond dissociation enthalpy (eV)
C-F: fluorine atom, [F] + SC1(SCBr)[CH]C1; 5.093
C-H: F[C]1CC1(S)SCBr + hydrogen atom, [H]; 4.691
C-H: FC1[CH]C1(S)SCBr + hydrogen atom, [H]; 4.671
C-H: FC1CC1(S)S[CH]Br + hydrogen atom, [H]; 4.156
S-H: FC1CC1([S])SCBr + hydrogen atom, [H]; 3.668
C-S: FC1C[C]1S + [S]CBr; 3.335
C-S: FC1C[C]1SCBr + sulfanyl radical, [SH]; 3.280
C-S: FC1CC1([S])S + [CH2]Br; 3.141
C-Br: [CH2]SC1(S)CC1F + bromine atom, [Br]; 2.795